## Calculated conformers (gas phase, atoms numbered as in the SMILES, hydrogens last, ±0.4 kJ/mol)

### CC(C)[C@@]1(P(C)C)CCc2cccnc2C1

conformer: shape | relative energy (kJ/mol)
1: C1-C2-C4-P5 -67°; C2-C4-P5-C6 -93° | 0.0
2: C1-C2-C4-P5 171°; C2-C4-P5-C6 -78° | 5.2
3: C1-C2-C4-P5 158°; C2-C4-P5-C6 -82° | 6.1
4: C1-C2-C4-P5 67°; C2-C4-P5-C6 96° | 6.5
5: C1-C2-C4-P5 175°; C2-C4-P5-C6 -91° | 8.2

### COc1cc(Oc2nnns2)n(/C=N\O)c1C(=O)O

1: C1-O2-C3-C4 -3°; C4-C5-O6-C7 40°; C5-O6-C7-N8 -18°; C5-N12-C13-N14 51°; C13-N14-O15-H25 173° | 0.0
2: C1-O2-C3-C4 1°; C4-C5-O6-C7 -113°; C5-O6-C7-N8 6°; C5-N12-C13-N14 58°; C13-N14-O15-H25 175° | 3.5
3: C1-O2-C3-C4 2°; C4-C5-O6-C7 -40°; C5-O6-C7-N8 17°; C5-N12-C13-N14 -51°; C13-N14-O15-H25 -174° | 3.6
4: C1-O2-C3-C4 -1°; C4-C5-O6-C7 112°; C5-O6-C7-N8 -7°; C5-N12-C13-N14 -58°; C13-N14-O15-H25 -175° | 6.3

### O=C(CBr)C(=O)CCCl

1: O1-C2-C3-Br4 -107°; O1-C2-C5-O6 -155°; C2-C5-C7-C8 -178°; C5-C7-C8-Cl9 -179° | 0.0
2: O1-C2-C3-Br4 105°; O1-C2-C5-O6 160°; C2-C5-C7-C8 163°; C5-C7-C8-Cl9 -72° | 0.5
3: O1-C2-C3-Br4 108°; O1-C2-C5-O6 155°; C2-C5-C7-C8 -166°; C5-C7-C8-Cl9 72° | 1.1
4: O1-C2-C3-Br4 -103°; O1-C2-C5-O6 -155°; C2-C5-C7-C8 63°; C5-C7-C8-Cl9 63° | 2.2
5: O1-C2-C3-Br4 1°; O1-C2-C5-O6 179°; C2-C5-C7-C8 -180°; C5-C7-C8-Cl9 180° | 4.6

15
O=C(CBr)C(=O)CCCl conformer 1, 0.0 kJ/mol
O 1.36 1.35 1.22
C 0.45 1.39 0.43
C -0.31 2.65 0.11
Br -2.05 2.46 0.95
C 0.02 0.13 -0.33
O -0.55 0.25 -1.39
C 0.39 -1.18 0.29
C -0.05 -2.34 -0.57
Cl 0.37 -3.89 0.21
H -0.49 2.76 -0.95
H 0.18 3.51 0.55
H 1.46 -1.20 0.47
H -0.07 -1.23 1.28
H -1.13 -2.34 -0.73
H 0.44 -2.32 -1.54

15
O=C(CBr)C(=O)CCCl conformer 2, 0.5 kJ/mol
O -0.80 -1.64 1.26
C -0.21 -1.44 0.23
C 0.19 -2.54 -0.72
Br -1.02 -2.41 -2.23
C 0.21 -0.02 -0.17
O 1.10 0.13 -0.98
C -0.52 1.11 0.51
C 0.21 2.42 0.39
Cl 1.66 2.44 1.42
H 0.04 -3.51 -0.26
H 1.19 -2.40 -1.11
H -0.71 0.85 1.55
H -1.50 1.18 0.03
H -0.41 3.25 0.71
H 0.55 2.59 -0.63

15
O=C(CBr)C(=O)CCCl conformer 3, 1.1 kJ/mol
O 0.95 -2.06 -0.27
C 0.66 -1.05 -0.86
C 0.62 -0.95 -2.36
Br -1.25 -0.88 -2.86
C 0.33 0.23 -0.09
O 0.48 1.30 -0.62
C -0.08 0.05 1.36
C -0.69 1.30 1.94
Cl -2.31 1.58 1.25
H 1.05 -1.84 -2.82
H 1.07 -0.03 -2.72
H -0.75 -0.81 1.44
H 0.83 -0.22 1.91
H -0.81 1.22 3.01
H -0.09 2.18 1.69

15
O=C(CBr)C(=O)CCCl conformer 4, 2.2 kJ/mol
O 0.89 1.14 1.25
C 1.09 0.55 0.22
C 2.01 1.04 -0.86
Br 0.87 1.75 -2.25
C 0.41 -0.81 -0.03
O 0.94 -1.60 -0.78
C -0.82 -1.11 0.78
C -1.96 -0.14 0.49
Cl -2.47 -0.27 -1.21
H 2.63 1.85 -0.49
H 2.58 0.23 -1.30
H -1.12 -2.13 0.57
H -0.57 -1.02 1.84
H -2.82 -0.37 1.10
H -1.66 0.89 0.66

### CC[C@@]12C[C@@H](CC(O)(O)NC)S[C@@H]1S[C@@H]1CCS[C@@H](O)[C@@H]12

1: C1-C2-C3-C4 -65°; C4-C5-C6-C7 178°; C5-C6-C7-O8 163°; C6-C7-O8-H32 178°; C6-C7-O9-H33 157°; S14 on C15 equatorial; O20 on C19 axial; C3 on C21 axial | 0.0
2: C1-C2-C3-C4 172°; C4-C5-C6-C7 -165°; C5-C6-C7-O8 -170°; C6-C7-O8-H32 176°; C6-C7-O9-H33 -54°; S14 on C15 equatorial; O20 on C19 axial; C3 on C21 axial | 10.6
3: C1-C2-C3-C4 -67°; C4-C5-C6-C7 -74°; C5-C6-C7-O8 -48°; C6-C7-O8-H32 -167°; C6-C7-O9-H33 -158°; S14 on C15 axial; O20 on C19 equatorial; C3 on C21 equatorial; hydrogen bond O20-H···O8 2.07 Å | 11.5
4: C1-C2-C3-C4 56°; C4-C5-C6-C7 -169°; C5-C6-C7-O8 -61°; C6-C7-O8-H32 -44°; C6-C7-O9-H33 -176° | 17.2
5: C1-C2-C3-C4 -179°; C4-C5-C6-C7 -172°; C5-C6-C7-O8 169°; C6-C7-O8-H32 169°; C6-C7-O9-H33 -169° | 18.2